## Isomers, calculated (gas phase, 298.15 K)

### C13H15F3O (±0.3 kcal/mol)

{"isomer": "CC(C)(C)/C=C\\c1cccc(OC(F)(F)F)c1", "delta_h_relative_to_the_lowest_isomer_listed_kcal_per_mol": 5.6}
{"isomer": "CC(C)(C)/C=C/c1cccc(OC(F)(F)F)c1", "delta_h_relative_to_the_lowest_isomer_listed_kcal_per_mol": 0.0}

### C6H14N2O3 (±0.5 kcal/mol)

{"isomer": "CN(C)CNC(=O)OCCO", "delta_h_relative_to_the_lowest_isomer_listed_kcal_per_mol": 19.1}
{"isomer": "CC(=O)NC[C@H](O)[C@@H](O)CN", "delta_h_relative_to_the_lowest_isomer_listed_kcal_per_mol": 6.8}
{"isomer": "CN(C)[C@](N)(O)CCC(=O)O", "delta_h_relative_to_the_lowest_isomer_listed_kcal_per_mol": 8.0}
{"isomer": "CN(C)C[C@H](O)CC[N+](=O)[O-]", "delta_h_relative_to_the_lowest_isomer_listed_kcal_per_mol": 88.1}
{"isomer": "CC(C)C[C@H](O)CN[N+](=O)[O-]", "delta_h_relative_to_the_lowest_isomer_listed_kcal_per_mol": 89.0}
{"isomer": "CO[C@](O)(CC(N)=O)N(C)C", "delta_h_relative_to_the_lowest_isomer_listed_kcal_per_mol": 14.9}
{"isomer": "CC(=O)NC[C@](N)(O)CCO", "delta_h_relative_to_the_lowest_isomer_listed_kcal_per_mol": 3.9}
{"isomer": "CC(=O)N[C@](N)(O)CCCO", "delta_h_relative_to_the_lowest_isomer_listed_kcal_per_mol": 0.0}

### C2H4ClNO2 (±0.3 kcal/mol)

{"isomer": "C[C@H](Cl)[N+](=O)[O-]", "delta_h_relative_to_the_lowest_isomer_listed_kcal_per_mol": 47.6}
{"isomer": "O=NOCCCl", "delta_h_relative_to_the_lowest_isomer_listed_kcal_per_mol": 47.4}
{"isomer": "O=C(O)CNCl", "delta_h_relative_to_the_lowest_isomer_listed_kcal_per_mol": 0.0}

### C9H10O4 (±0.2 kcal/mol)

{"isomer": "CC#CC(=O)/C=C\\[C@H](O)C(=O)OC", "delta_h_relative_to_the_lowest_isomer_listed_kcal_per_mol": 3.2}
{"isomer": "CC#CC(=O)/C=C/[C@H](O)C(=O)OC", "delta_h_relative_to_the_lowest_isomer_listed_kcal_per_mol": 0.0}

### C13H20N2O4S (±0.3 kcal/mol)

{"isomer": "CCCc1nnoc1C(=O)C[C@H]1O[C@H](O)CC[C@H]1SC", "delta_h_relative_to_the_lowest_isomer_listed_kcal_per_mol": 1.2}
{"isomer": "CCCc1nnoc1C(=O)C[C@H]1O[C@H](O)CC[C@@H]1SC", "delta_h_relative_to_the_lowest_isomer_listed_kcal_per_mol": 0.0}
{"isomer": "CCCc1nnoc1C(=O)C[C@H]1O[C@@H](O)CC[C@@H]1SC", "delta_h_relative_to_the_lowest_isomer_listed_kcal_per_mol": 1.3}
{"isomer": "CCCc1nnoc1C(=O)C[C@H]1O[C@@H](O)CC[C@H]1SC", "delta_h_relative_to_the_lowest_isomer_listed_kcal_per_mol": 2.8}

### C6H9FO2 (±0.4 kcal/mol)

{"isomer": "C=CCCC(=O)OCF", "delta_h_relative_to_the_lowest_isomer_listed_kcal_per_mol": 25.8}
{"isomer": "C[C@H](O)/C=C/C(=O)CF", "delta_h_relative_to_the_lowest_isomer_listed_kcal_per_mol": 37.7}
{"isomer": "O=C(O)[C@H]1CC[C@H](F)C1", "delta_h_relative_to_the_lowest_isomer_listed_kcal_per_mol": 0.0}
{"isomer": "CC[C@H]1C[C@H](F)OC1=O", "delta_h_relative_to_the_lowest_isomer_listed_kcal_per_mol": 3.0}
{"isomer": "C=C(F)CO/C=C/CO", "delta_h_relative_to_the_lowest_isomer_listed_kcal_per_mol": 60.3}
{"isomer": "O=C(/C=C/CCO)CF", "delta_h_relative_to_the_lowest_isomer_listed_kcal_per_mol": 40.4}
{"isomer": "CC(=O)CCC(=O)CF", "delta_h_relative_to_the_lowest_isomer_listed_kcal_per_mol": 20.7}
{"isomer": "O=C(CF)OCC1CC1", "delta_h_relative_to_the_lowest_isomer_listed_kcal_per_mol": 38.6}
{"isomer": "CC(=O)C/C=C\\OCF", "delta_h_relative_to_the_lowest_isomer_listed_kcal_per_mol": 38.8}
{"isomer": "C=C[C@H](CF)OC(C)=O", "delta_h_relative_to_the_lowest_isomer_listed_kcal_per_mol": 26.8}
{"isomer": "CC(=O)OC/C=C/CF", "delta_h_relative_to_the_lowest_isomer_listed_kcal_per_mol": 27.5}
{"isomer": "CC#C[C@H](O)[C@H](O)CF", "delta_h_relative_to_the_lowest_isomer_listed_kcal_per_mol": 60.7}

### C16H25ClN2O2 (±0.3 kcal/mol)

{"isomer": "CC[C@]1(Cl)CCC[C@H](Cc2cc(O)ccn2)[C@](N)(OC)C1", "delta_h_relative_to_the_lowest_isomer_listed_kcal_per_mol": 0.9}
{"isomer": "CC[C@]1(Cl)CCC[C@@H](Cc2cc(O)ccn2)[C@@](N)(OC)C1", "delta_h_relative_to_the_lowest_isomer_listed_kcal_per_mol": 1.7}
{"isomer": "CC[C@]1(Cl)CCC[C@H](Cc2cc(O)ccn2)[C@@](N)(OC)C1", "delta_h_relative_to_the_lowest_isomer_listed_kcal_per_mol": 0.0}
{"isomer": "CC[C@]1(Cl)CCC[C@@H](Cc2cc(O)ccn2)[C@](N)(OC)C1", "delta_h_relative_to_the_lowest_isomer_listed_kcal_per_mol": 0.5}

### C12H11NO2 (±0.2 kcal/mol)

{"isomer": "CC#C/C=N\\C(=O)COc1ccccc1", "delta_h_relative_to_the_lowest_isomer_listed_kcal_per_mol": 0.0}
{"isomer": "CC#C/C=N/C(=O)COc1ccccc1", "delta_h_relative_to_the_lowest_isomer_listed_kcal_per_mol": 0.9}